## Geometry and vibrations of FC(F)(F)[C@H]1C=C[C@H](c2ccccc2)C=C1, C13H11F3, computed (isolated molecules, Å, at the energy minimum)

Vibrational wavenumbers, cm⁻¹: 21, 22, 62, 83, 96, 174, 231, 266, 283, 371, 380, 392, 410, 440, 526, 543, 572, 580, 590, 601, 628, 700, 710, 748, 751, 780, 858, 865, 895, 920, 927, 932, 987, 994, 995, 1005, 1006, 1019, 1032, 1050, 1099, 1120, 1156, 1173, 1188, 1198, 1203, 1218, 1226, 1261, 1305, 1338, 1345, 1361, 1365, 1367, 1408, 1446, 1488, 1530, 1634, 1651, 1690, 1737, 3010, 3020, 3164, 3165, 3170, 3173, 3186, 3189, 3190, 3195, 3208
Zero-point energy: 548.0 kJ/mol
Entropy at 298.15 K (vibrations below 60 cm^-1 counted as 60): 479.6 J/(mol K)
Rotational constants (GHz): 1.708, 0.232, 0.230

27
FC(F)(F)[C@H]1C=C[C@H](c2ccccc2)C=C1
H -1.49 2.69 0.75
F -4.06 1.09 -0.42
C -1.74 0.63 1.26
C -0.42 -0.74 -0.37
H 3.90 0.39 0.96
C -1.26 1.53 -1.03
H 4.83 -1.80 0.28
H 3.33 -3.51 -0.70
C 1.58 -2.28 -0.57
H -0.98 -1.26 1.69
H 1.50 0.87 0.66
H -0.15 0.30 -2.30
C 1.90 -0.09 0.36
C -0.61 0.41 -1.32
C 2.94 -2.55 -0.40
C 3.78 -1.59 0.15
F -3.55 3.17 -0.67
H -2.17 0.75 2.24
C -1.08 -0.48 0.95
H 0.93 -3.03 -1.00
F -3.96 2.39 1.30
C 3.25 -0.36 0.53
H -1.34 2.32 -1.76
C 1.05 -1.05 -0.19
C -3.38 2.10 0.12
C -1.91 1.78 0.30
H -0.88 -1.63 -0.82